## Bonds broken and formed, computed (gas phase, 298.15 K, bond dissociation enthalpies in kJ/mol, ±2 kJ/mol)

CC(=O)c1c[nH]c(Br)n1 + F → CC(=O)F + Brc1ncc[nH]1: ΔH 9.6 kJ/mol
  broken: C-C in CC(=O)c1c[nH]c(Br)n1 442.4, F-H in F 570.3
  formed: C-F in CC(=O)F 509.2, C-H in Brc1ncc[nH]1 493.9